Isomers (computed, isolated molecules, 298.15 K)

C7H12N2O2S (±0.01 eV)

{"isomer": "CN[C@H]1[C@@H]2CCS[C@H]([N+](=O)[O-])[C@@H]21", "delta_h_relative_to_the_lowest_isomer_listed_ev": 0.000}
{"isomer": "CN[C@H]1[C@H]2CCS[C@H]([N+](=O)[O-])[C@H]21", "delta_h_relative_to_the_lowest_isomer_listed_ev": 0.128}
{"isomer": "CN[C@H]1[C@H]2CCS[C@@H]([N+](=O)[O-])[C@@H]21", "delta_h_relative_to_the_lowest_isomer_listed_ev": 0.960}
{"isomer": "CN[C@H]1[C@H]2CCS[C@H]([N+](=O)[O-])[C@@H]21", "delta_h_relative_to_the_lowest_isomer_listed_ev": 0.996}

C13H14N5P (±0.013 eV)

{"isomer": "C[C@H](c1ccnnc1)c1cnc([P@](C)CC#N)cn1", "delta_h_relative_to_the_lowest_isomer_listed_ev": 0.000}
{"isomer": "C[C@H](c1ccnnc1)c1cnc([P@@](C)CC#N)cn1", "delta_h_relative_to_the_lowest_isomer_listed_ev": 0.008}

C6H6FN (±0.016 eV)

{"isomer": "Cc1cnccc1F", "delta_h_relative_to_the_lowest_isomer_listed_ev": 0.000}
{"isomer": "C#C[C@H](F)CCC#N", "delta_h_relative_to_the_lowest_isomer_listed_ev": 2.019}
{"isomer": "C#C/C=C/C=N/CF", "delta_h_relative_to_the_lowest_isomer_listed_ev": 2.636}
{"isomer": "CC#C/N=C/C=C/F", "delta_h_relative_to_the_lowest_isomer_listed_ev": 2.830}

C15H15F2N5OS (±0.015 eV)

{"isomer": "CC(=O)[C@]1(C#N)C[C@H](C#Cn2ncnn2)[C@@H]2SC[C@@]21CCC(F)F", "delta_h_relative_to_the_lowest_isomer_listed_ev": 0.000}
{"isomer": "CC(=O)[C@]1(C#N)C[C@H](C#Cn2ncnn2)[C@H]2SC[C@]21CCC(F)F", "delta_h_relative_to_the_lowest_isomer_listed_ev": 0.052}
{"isomer": "CC(=O)[C@]1(C#N)C[C@@H](C#Cn2ncnn2)[C@H]2SC[C@@]21CCC(F)F", "delta_h_relative_to_the_lowest_isomer_listed_ev": 0.975}
{"isomer": "CC(=O)[C@]1(C#N)C[C@H](C#Cn2ncnn2)[C@@H]2SC[C@]21CCC(F)F", "delta_h_relative_to_the_lowest_isomer_listed_ev": 0.983}

C10H13FNOP (±0.03 eV)

{"isomer": "CP(C)C/C(=N\\O)c1ccc(F)cc1", "delta_h_relative_to_the_lowest_isomer_listed_ev": 0.000}
{"isomer": "CP(C)C[C@H](N=O)c1ccc(F)cc1", "delta_h_relative_to_the_lowest_isomer_listed_ev": 0.835}

C15H14O (±0.011 eV)

{"isomer": "Cc1ccc(/C=C\\Oc2ccccc2)cc1", "delta_h_relative_to_the_lowest_isomer_listed_ev": 0.000}
{"isomer": "Cc1ccc(/C=C/Oc2ccccc2)cc1", "delta_h_relative_to_the_lowest_isomer_listed_ev": 0.020}

C16H21BrFNO2 (±0.013 eV)

{"isomer": "C=Cc1cc(F)ccc1O[C@]1(C)CCNC[C@]1(Br)CCO", "delta_h_relative_to_the_lowest_isomer_listed_ev": 0.000}
{"isomer": "C=Cc1cc(F)ccc1O[C@]1(C)CCNC[C@@]1(Br)CCO", "delta_h_relative_to_the_lowest_isomer_listed_ev": 0.007}

C11H10ClN7O3 (±0.014 eV)

{"isomer": "COc1cc(/N=N/c2cc(/C=N/O)nc(NO)c2)nnc1Cl", "delta_h_relative_to_the_lowest_isomer_listed_ev": 0.000}
{"isomer": "COc1cc(/N=N/c2cc(/C=N\\O)nc(NO)c2)nnc1Cl", "delta_h_relative_to_the_lowest_isomer_listed_ev": 0.075}
{"isomer": "COc1cc(/N=N\\c2cc(/C=N/O)nc(NO)c2)nnc1Cl", "delta_h_relative_to_the_lowest_isomer_listed_ev": 0.401}